**Calculated reaction energies (isolated molecules, 298.15 K, machine-learned potential, ±0.6 kcal/mol)**

reaction,reaction enthalpy (kcal/mol)
FCc1cc(Br)n[nH]1 + C → CF + Cc1cc(Br)n[nH]1,2.1
c1ccc(C2=NOCC2)cc1 + O[N+](=O)[O-] → O=[N+]([O-])c1ccc(C2=NOCC2)cc1 + O,-30.1
COc1csc(C=O)n1 + CN → CN=Cc1nc(OC)cs1 + O,-6.6
O=C(CC1CC1)c1cccc(C2CC2)c1 + ClCl → O=C(CC1CC1)c1cccc(C2(Cl)CC2)c1 + Cl,-28.3
COOC[N+](=O)[O-] + ClCl → COOC(Cl)[N+](=O)[O-] + Cl,-23.8
N#CC(O)(CF)CBr → N#CC(=CBr)CF + O,10.1